Relaxed molecules, calculated positions (Å). Atoms in no particular order

22
C7H9NO5
O -0.72 3.17 3.55
C 0.70 0.47 0.01
C -1.00 2.24 2.61
H 0.25 -1.63 -3.44
C -1.03 -2.15 -1.81
H -1.09 -2.86 -3.75
O 1.94 -2.31 -0.84
C -0.59 -2.20 -3.07
H 1.51 1.17 -0.15
H 0.27 0.02 -2.05
O -2.10 2.08 2.16
H -1.85 -2.75 -1.45
C -0.02 0.49 1.13
H -1.55 3.62 3.74
C 0.23 1.45 2.24
O -0.54 -1.38 -0.79
H 1.03 2.15 2.00
H 0.55 0.92 3.15
O 2.59 -0.61 -2.03
C 0.45 -0.49 -1.10
N 1.78 -1.23 -1.35
H -0.84 -0.20 1.25

Bonds of each atom but hydrogen, with their lengths:
O1: C3 1.35, H14 0.96
C2: H9 1.08, C13 1.33, C20 1.49
C3: O1 1.35, O11 1.20, C15 1.51
C5: C8 1.34, H12 1.08, O16 1.37
O7: N21 1.21
C8: H4 1.08, C5 1.34, H6 1.07
O11: C3 1.20
C13: C2 1.33, C15 1.49, H22 1.08
C15: C3 1.51, C13 1.49, H17 1.09, H18 1.10
O16: C5 1.37, C20 1.37
O19: N21 1.23
C20: C2 1.49, H10 1.09, O16 1.37, N21 1.54
N21: O7 1.21, O19 1.23, C20 1.54

Double bonds: C2=C13, C3=O11, C5=C8, O19=N21

SMILES: C=CO[C@@H](/C=C/CC(=O)O)[N+](=O)[O-]

Atoms in the order of the SMILES: C8, C5, O16, C20, C2, C13, C15, C3, O11, O1, N21, O19, O7

---

31
C11H19N
H -1.17 0.40 0.90
H 2.63 -0.68 2.07
H 1.84 -0.20 -2.61
H -4.09 0.61 0.15
H -3.28 0.36 1.70
H 2.97 -0.72 -0.40
H -0.65 2.41 -1.36
C 0.90 -0.15 -2.08
C 2.92 -2.77 1.23
H 1.69 1.34 -0.69
C 0.86 -0.68 -0.67
C 2.09 -1.27 -0.06
C -3.62 1.12 1.00
N -2.51 1.95 0.59
C -0.47 1.56 -0.71
H 4.00 -2.60 1.22
H -4.38 1.73 1.49
H 2.98 -3.13 -1.01
H -2.08 3.76 -0.35
C 2.34 -2.79 -0.20
C -1.36 1.26 0.26
H 1.40 -3.33 -0.23
H 2.71 -3.62 1.88
C 0.78 0.80 -0.92
H -3.77 3.52 0.11
C -2.89 3.03 -0.29
C 2.15 -1.46 1.47
H -3.11 2.67 -1.31
H 1.16 -1.65 1.87
H 0.02 -0.29 -2.69
H -0.07 -1.16 -0.38

Bonds of each atom but hydrogen, with their lengths:
C8: H3 1.08, C11 1.51, C24 1.50, H30 1.08
C9: H16 1.09, C20 1.54, H23 1.09, C27 1.54
C11: C8 1.51, C12 1.49, C24 1.50, H31 1.09
C12: H6 1.09, C11 1.49, C20 1.55, C27 1.54
C13: H4 1.10, H5 1.09, N14 1.45, H17 1.09
N14: C13 1.45, C21 1.38, C26 1.44
C15: H7 1.09, C21 1.35, C24 1.48
C20: C9 1.54, C12 1.55, H18 1.09, H22 1.08
C21: H1 1.09, N14 1.38, C15 1.35
C24: C8 1.50, H10 1.08, C11 1.50, C15 1.48
C26: N14 1.44, H19 1.09, H25 1.08, H28 1.10
C27: H2 1.09, C9 1.54, C12 1.54, H29 1.08

Double bond: C15=C21

SMILES: CN(C)/C=C/[C@@H]1C[C@H]1C1CCC1

Atoms in the order of the SMILES: C13, N14, C26, C21, C15, C24, C8, C11, C12, C27, C9, C20

---

19
C7H10O2
H -3.57 0.57 3.77
C -1.23 0.21 1.30
C -3.10 0.03 2.95
H 0.83 0.98 -1.48
H -3.83 -0.16 2.16
H 1.92 0.20 -0.33
H 3.44 -0.41 -3.52
H 3.71 0.34 -1.92
H -0.56 -1.09 -1.56
C 2.97 0.15 -2.71
H -2.74 -0.94 3.30
C -1.96 0.83 2.40
C 0.11 -0.91 -0.71
H 0.52 -1.87 -0.41
H 2.62 1.11 -3.09
C -0.64 -0.32 0.39
C 1.24 0.01 -1.16
O -1.64 1.92 2.83
O 1.90 -0.63 -2.22

Bonds of each atom but hydrogen, with their lengths:
C2: C12 1.46, C16 1.21
C3: H1 1.09, H5 1.09, H11 1.09, C12 1.50
C10: H7 1.09, H8 1.10, H15 1.09, O19 1.41
C12: C2 1.46, C3 1.50, O18 1.21
C13: H9 1.10, H14 1.09, C16 1.46, C17 1.53
C16: C2 1.21, C13 1.46
C17: H4 1.10, H6 1.09, C13 1.53, O19 1.40
O18: C12 1.21
O19: C10 1.41, C17 1.40

Double bond: C12=O18
Triple bond: C2#C16

SMILES: COCCC#CC(C)=O

Atoms in the order of the SMILES: C10, O19, C17, C13, C16, C2, C12, C3, O18

---

17
C6H9ClO
Cl -1.95 0.89 -1.63
H -0.65 -1.44 -0.54
C -0.34 0.67 -0.90
H 2.02 -0.03 0.00
H 0.49 -0.26 -2.66
C -0.08 -0.61 -0.10
C 1.36 -0.58 -0.67
H -1.65 0.05 2.98
H -0.14 1.55 -0.29
O 0.17 0.61 2.04
C 0.83 0.33 -1.81
H -1.82 0.97 1.40
C -0.27 -0.58 1.38
H 1.46 1.15 -2.16
C -1.23 0.31 2.02
H 0.00 -1.49 1.91
H 1.81 -1.53 -0.95

Bonds of each atom but hydrogen, with their lengths:
Cl1: C3 1.78
C3: Cl1 1.78, C6 1.53, H9 1.09, C11 1.52
C6: H2 1.10, C3 1.53, C7 1.55, C13 1.49
C7: H4 1.09, C6 1.55, C11 1.55, H17 1.09
O10: C13 1.43, C15 1.43
C11: C3 1.52, H5 1.09, C7 1.55, H14 1.09
C13: C6 1.49, O10 1.43, C15 1.46, H16 1.09
C15: H8 1.08, O10 1.43, H12 1.08, C13 1.46

SMILES: Cl[C@@H]1CC[C@H]1[C@@H]1CO1

Atoms in the order of the SMILES: Cl1, C3, C11, C7, C6, C13, C15, O10